Calculated positions (Å), relaxed molecules. Atoms in no particular order

atom x y z
C1 -0.173 0.278 -0.861
S2 0.105 -1.518 -0.456
O3 1.750 1.613 -0.383
C4 -2.228 0.798 0.392
H5 -0.327 1.513 0.955
C6 1.046 -1.285 1.056
H7 -2.853 0.236 -0.285
H8 0.412 -0.831 1.815
H9 1.927 -0.677 0.861
C10 1.176 0.888 -1.159
Br11 -3.176 1.579 1.812
C12 -0.913 0.937 0.250
O13 1.044 -2.047 -1.467
H14 1.629 0.592 -2.113
H15 -0.756 0.207 -1.780
H16 1.339 -2.285 1.364

Bonds of each atom but hydrogen, with their lengths:
C1: S2 1.862, C10 1.510, C12 1.489, H15 1.091
S2: C1 1.862, C6 1.796, O13 1.478
O3: C10 1.207
C4: H7 1.079, Br11 1.878, C12 1.330
C6: S2 1.796, H8 1.088, H9 1.088, H16 1.087
C10: C1 1.510, O3 1.207, H14 1.097
Br11: C4 1.878
C12: C1 1.489, C4 1.330, H5 1.083
O13: S2 1.478

Double bonds: S2=O13, O3=C10, C4=C12

SMILES: C[S@](=O)[C@H](C=O)/C=C/Br

Atoms in the order of the SMILES: C6, S2, O13, C1, C10, O3, C12, C4, Br11

atom x y z
H1 -1.928 -1.785 0.338
C2 -0.307 1.033 1.252
Br3 3.778 0.020 -0.850
H4 1.164 2.051 0.069
S5 2.577 -1.850 -2.977
H6 -1.479 -0.875 3.309
C7 2.442 -0.503 -2.121
H8 -2.244 0.690 3.070
C9 1.291 0.468 -2.157
C10 -2.012 -0.257 2.587
H11 -0.245 1.745 2.064
C12 -1.248 -0.943 0.286
C13 0.420 0.308 -0.933
H14 -2.948 -0.760 2.350
H15 1.686 1.483 -2.204
H16 0.720 0.265 -3.061
C17 -0.456 -0.772 -0.842
H18 -0.517 -1.482 -1.658
C19 0.488 1.209 0.125
C20 -1.183 -0.047 1.353

Bonds of each atom but hydrogen, with their lengths:
C2: H11 1.082, C19 1.390, C20 1.394
Br3: C7 1.917
S5: C7 1.602
C7: Br3 1.917, S5 1.602, C9 1.506
C9: C7 1.506, C13 1.511, H15 1.090, H16 1.088
C10: H6 1.090, H8 1.088, H14 1.089, C20 1.501
C12: H1 1.084, C17 1.389, C20 1.395
C13: C9 1.511, C17 1.394, C19 1.391
C17: C12 1.389, C13 1.394, H18 1.083
C19: C2 1.390, H4 1.081, C13 1.391
C20: C2 1.394, C10 1.501, C12 1.395

Double bond: S5=C7
Aromatic bonds: C2:C19, C2:C20, C12:C17, C12:C20, C13:C17, C13:C19

SMILES: Cc1ccc(CC(=S)Br)cc1

Atoms in the order of the SMILES: C10, C20, C2, C19, C13, C9, C7, S5, Br3, C17, C12

atom x y z
C1 0.197 0.332 -1.292
H2 0.804 -1.421 -0.324
H3 -0.096 -0.144 -2.221
C4 0.384 -0.038 1.250
N5 -0.671 1.539 -1.150
C6 0.075 -0.635 -0.116
H7 -0.278 0.792 1.495
F8 -1.296 -2.304 0.812
C9 1.806 0.436 1.371
H10 2.045 0.976 2.301
F11 -1.566 -1.870 -1.279
O12 2.656 0.237 0.538
F13 -2.262 -0.475 0.211
H14 1.217 0.700 -1.344
O15 -0.347 2.353 -0.293
C16 -1.275 -1.323 -0.096
H17 0.236 -0.793 2.027
O18 -1.632 1.641 -1.890

Bonds of each atom but hydrogen, with their lengths:
C1: H3 1.084, N5 1.493, C6 1.527, H14 1.086
C4: C6 1.522, H7 1.090, C9 1.504, H17 1.093
N5: C1 1.493, O15 1.226, O18 1.217
C6: C1 1.527, H2 1.092, C4 1.522, C16 1.515
F8: C16 1.337
C9: C4 1.504, H10 1.102, O12 1.207
F11: C16 1.335
O12: C9 1.207
F13: C16 1.337
O15: N5 1.226
C16: C6 1.515, F8 1.337, F11 1.335, F13 1.337
O18: N5 1.217

Double bonds: N5=O15, C9=O12

SMILES: O=CC[C@H](C[N+](=O)[O-])C(F)(F)F

Atoms in the order of the SMILES: O12, C9, C4, C6, C1, N5, O15, O18, C16, F11, F13, F8

atom x y z
H1 0.859 -0.689 3.910
H2 -0.629 1.846 -4.273
C3 0.545 -0.991 1.194
H4 1.849 1.698 -2.379
H5 0.985 1.277 -4.678
H6 -1.441 -0.952 -3.019
C7 -0.546 -1.017 -1.075
H8 -0.918 1.059 0.905
N9 -0.933 0.116 4.594
H10 -1.220 -1.785 -0.714
H11 -0.541 -1.688 3.636
C12 -0.263 -0.166 2.182
C13 -0.192 -0.652 3.614
H14 -0.412 0.225 -4.923
H15 -1.896 0.184 4.288
C16 0.181 0.441 -2.868
C17 0.024 0.973 -4.264
C18 -0.671 -0.546 -2.375
H19 2.072 0.865 -0.075
C20 1.170 0.937 -2.018
N21 -0.965 0.856 1.904
C22 1.297 0.466 -0.717
H23 0.215 -2.029 1.275
C24 0.442 -0.520 -0.226
H25 -0.599 1.071 4.576
H26 1.587 -0.977 1.524

Bonds of each atom but hydrogen, with their lengths:
C3: C12 1.520, H23 1.092, C24 1.500, H26 1.093
C7: H10 1.084, C18 1.388, C24 1.394
N9: C13 1.449, H15 1.013, H25 1.012
C12: C3 1.520, C13 1.514, N21 1.271
C13: H1 1.093, N9 1.449, H11 1.093, C12 1.514
C16: C17 1.502, C18 1.394, C20 1.395
C17: H2 1.090, H5 1.090, H14 1.088, C16 1.502
C18: H6 1.083, C7 1.388, C16 1.394
C20: H4 1.082, C16 1.395, C22 1.389
N21: H8 1.020, C12 1.271
C22: H19 1.083, C20 1.389, C24 1.394
C24: C3 1.500, C7 1.394, C22 1.394

Double bond: C12=N21
Aromatic bonds: C7:C18, C7:C24, C16:C18, C16:C20, C20:C22, C22:C24

SMILES: Cc1ccc(CC(=N)CN)cc1

Atoms in the order of the SMILES: C17, C16, C18, C7, C24, C3, C12, N21, C13, N9, C22, C20

atom x y z
H1 -2.752 -1.104 4.359
H2 2.432 1.835 -0.437
H3 -3.445 -1.565 2.806
C4 -1.563 -0.512 2.657
C5 -0.092 -0.196 -0.944
C6 -1.211 -0.921 1.238
Cl7 -0.341 -2.503 1.268
H8 3.484 0.976 -3.049
C9 1.239 0.651 -3.052
H10 -2.018 0.480 2.594
H11 0.655 1.056 -3.876
H12 0.586 0.222 1.061
H13 -1.044 -0.316 -1.470
H14 -0.885 1.068 0.599
C15 -2.513 -1.467 3.361
H16 0.438 -1.148 -1.027
H17 -2.071 -2.456 3.456
H18 -2.119 -1.119 0.667
H19 1.411 -0.412 -3.223
H20 2.492 2.433 -2.868
H21 -0.638 -0.402 3.226
C22 2.548 1.367 -2.656
C23 2.203 1.074 -1.180
C24 -0.359 0.111 0.522
C25 0.729 0.884 -1.612
H26 0.209 1.845 -1.560
H27 2.626 0.121 -0.859

Bonds of each atom but hydrogen, with their lengths:
C4: C6 1.518, H10 1.093, C15 1.520, H21 1.092
C5: H13 1.094, H16 1.093, C24 1.521, C25 1.512
C6: C4 1.518, Cl7 1.806, H18 1.091, C24 1.518
Cl7: C6 1.806
C9: H11 1.088, H19 1.090, C22 1.544, C25 1.545
C15: H1 1.089, H3 1.089, C4 1.520, H17 1.087
C22: H8 1.088, C9 1.544, H20 1.088, C23 1.544
C23: H2 1.088, C22 1.544, C25 1.548, H27 1.091
C24: C5 1.521, C6 1.518, H12 1.094, H14 1.095
C25: C5 1.512, C9 1.545, C23 1.548, H26 1.094

SMILES: CC[C@H](Cl)CCC1CCC1

Atoms in the order of the SMILES: C15, C4, C6, Cl7, C24, C5, C25, C23, C22, C9

atom x y z
H1 1.034 0.148 -2.272
H2 1.178 1.917 -2.259
O3 2.930 0.807 -2.277
H4 -2.182 1.515 0.975
H5 -1.867 -3.855 2.103
O6 4.675 1.550 -0.753
C7 1.587 0.989 -1.864
C8 -2.635 -3.205 0.206
H9 -2.879 -4.203 -0.129
C10 -2.578 -0.827 -0.177
O11 2.340 1.006 0.442
H12 3.973 1.355 -0.091
C13 -1.755 -1.725 1.890
O14 4.896 1.949 -3.090
H15 0.142 2.007 1.764
C16 -2.064 -3.009 1.460
C17 -2.892 -2.111 -0.611
C18 -0.143 1.028 1.382
H19 -3.338 -2.256 -1.586
C20 1.432 0.997 -0.359
O21 3.179 3.174 -1.797
H22 0.458 0.266 1.877
H23 -1.871 0.890 2.589
H24 -2.777 0.024 -0.817
H25 -1.317 -1.579 2.870
C26 -1.624 0.762 1.533
S27 3.953 2.010 -2.047
O28 0.152 0.996 -0.034
C29 -2.007 -0.621 1.076

Bonds of each atom but hydrogen, with their lengths:
O3: C7 1.417, S27 1.596
O6: H12 0.984, S27 1.552
C7: H1 1.086, H2 1.088, O3 1.417, C20 1.513
C8: H9 1.081, C16 1.392, C17 1.389
C10: C17 1.391, H24 1.083, C29 1.392
O11: C20 1.211
C13: C16 1.389, H25 1.083, C29 1.395
O14: S27 1.407
C16: H5 1.081, C8 1.392, C13 1.389
C17: C8 1.389, C10 1.391, H19 1.082
C18: H15 1.089, H22 1.089, C26 1.512, O28 1.447
C20: C7 1.513, O11 1.211, O28 1.321
O21: S27 1.420
C26: H4 1.091, C18 1.512, H23 1.092, C29 1.506
S27: O3 1.596, O6 1.552, O14 1.407, O21 1.420
O28: C18 1.447, C20 1.321
C29: C10 1.392, C13 1.395, C26 1.506

Double bonds: O11=C20, O14=S27, O21=S27
Aromatic bonds: C8:C16, C8:C17, C10:C17, C10:C29, C13:C16, C13:C29

SMILES: O=C(COS(=O)(=O)O)OCCc1ccccc1

Atoms in the order of the SMILES: O11, C20, C7, O3, S27, O21, O14, O6, O28, C18, C26, C29, C10, C17, C8, C16, C13